# Effects of one substituent (calculated, gas phase, 298.15 K, ±2 kJ/mol)

## Bond dissociation enthalpy

substituent: molecule | product | bond dissociation enthalpy (kJ/mol)
phenyl: FC(F)(F)C1=CC1c1ccccc1 | FC(F)(F)C1=[C]C1c1ccccc1 + [H] | 444.8
methoxy: COC1C=C1C(F)(F)F | COC1[C]=C1C(F)(F)F + [H] | 455.8
cyclopropyl: FC(F)(F)C1=CC1C1CC1 | FC(F)(F)C1=[C]C1C1CC1 + [H] | 457.4
ethynyl: C#CC1C=C1C(F)(F)F | C#CC1[C]=C1C(F)(F)F + [H] | 463.0
hydroxymethyl: OCC1C=C1C(F)(F)F | OCC1[C]=C1C(F)(F)F + [H] | 465.2
H: FC(F)(F)C1=CC1 | FC(F)(F)C1=[C]C1 + [H] | 468.1
methoxycarbonyl: COC(=O)C1C=C1C(F)(F)F | COC(=O)C1[C]=C1C(F)(F)F + [H] | 475.3
cyano: N#CC1C=C1C(F)(F)F | N#CC1[C]=C1C(F)(F)F + [H] | 475.4

4-methoxyphenyl: COc1ccc(C(Br)CCC=O)cc1 | COc1ccc([C](Br)CCC=O)cc1 + [H] | 369.8
cyano: N#CC(Br)CCC=O | N#C[C](Br)CCC=O + [H] | 379.4
carbamoyl: NC(=O)C(Br)CCC=O | NC(=O)[C](Br)CCC=O + [H] | 384.4
2-hydroxyethyl: O=CCCC(Br)CCO | O=CCC[C](Br)CCO + [H] | 401.1
acetamido: CC(=O)NC(Br)CCC=O | CC(=O)N[C](Br)CCC=O + [H] | 404.8
H: O=CCCCBr | O=CCC[CH]Br + [H] | 414.7

## Hydrolysis of the C(=O)-N bond with O

substituent: molecule | product | reaction enthalpy (kJ/mol)
methylsulfonyl: CS(=O)(=O)C(O)NC(=O)c1ccccc1 | CS(=O)(=O)C(N)O + O=C(O)c1ccccc1 | 6.5
hydroxy: O=C(NC(O)O)c1ccccc1 | NC(O)O + O=C(O)c1ccccc1 | 9.8
methoxy: COC(O)NC(=O)c1ccccc1 | COC(N)O + O=C(O)c1ccccc1 | 11.1
mercapto: O=C(NC(O)S)c1ccccc1 | NC(O)S + O=C(O)c1ccccc1 | 12.7
benzyl: O=C(NC(O)Cc1ccccc1)c1ccccc1 | NC(O)Cc1ccccc1 + O=C(O)c1ccccc1 | 22.5
vinyl: C=CC(O)NC(=O)c1ccccc1 | C=CC(N)O + O=C(O)c1ccccc1 | 22.8
phenyl: O=C(NC(O)c1ccccc1)c1ccccc1 | NC(O)c1ccccc1 + O=C(O)c1ccccc1 | 24.6
methyl: CC(O)NC(=O)c1ccccc1 | CC(N)O + O=C(O)c1ccccc1 | 25.3
isopropyl: CC(C)C(O)NC(=O)c1ccccc1 | CC(C)C(N)O + O=C(O)c1ccccc1 | 25.4
tert-butyl: CC(C)(C)C(O)NC(=O)c1ccccc1 | CC(C)(C)C(N)O + O=C(O)c1ccccc1 | 26.5
aminomethyl: NCC(O)NC(=O)c1ccccc1 | NCC(N)O + O=C(O)c1ccccc1 | 26.7
cyclopropyl: O=C(NC(O)C1CC1)c1ccccc1 | NC(O)C1CC1 + O=C(O)c1ccccc1 | 26.8